# Computed reaction thermochemistry (gas phase, 298.15 K, from a machine-learned potential, ±3 kJ/mol)

reaction	reaction enthalpy (kJ/mol)
CC(=O)C1CC(C(=O)O)C(=O)O1 + methane (C) = CC1CC(C(=O)O)C(=O)O1 + acetaldehyde (CC=O)	19.0
CC(=O)C1CC(C(=O)O)C(=O)O1 + methylamine (CN) = CN=C(C)C1CC(C(=O)O)C(=O)O1 + water (O)	-13.1
CC(=O)C1CC(C(=O)O)OC1=O + chlorine (ClCl) = O=C(O)C1CC(C(=O)CCl)C(=O)O1 + hydrogen chloride (Cl)	-101.5
CC(=O)C1CC(C(=O)O)OC1=O + methylamine (CN) = CN=C(C)C1CC(C(=O)O)OC1=O + water (O)	-4.1